Molecules heated until they break, 1.5 ps at each temperature, calculated

SMILES,first breaks at (K),bonds broken,pieces
CC(C)(C)ONC(=O)P[PH]1=N[PH](PC(=O)NOC(C)(C)C)=NP(PC(=O)NOC(C)(C)C)(PC(=O)NOC(C)(C)C)=N1,2500,"C–N, C–O and C–P","C15H36N6O6P7, C4H9, HNO and CO (carbon monoxide)"
O=C(O)CCP[SiH2]PCCC(=O)O,3200,C–P,C3H9O2P2Si and C3H5O2
ONNNCc1ccc(C23C4C5C2C2(c6ccc(CNNNO)cc6)C3C4(c3ccc(CNNNO)cc3)C52c2ccc(CNNNO)cc2)cc1,2500,"3 C–C, 2 C–N, 4 N–H, 4 N–N and 2 N–O","C36H30N2, 2 H2N2, 2 H2NO, 2 H2O (water), 2 N2 (nitrogen) and 2 H"
O=C(OOOc1ccccc1)c1c(C(=O)OOOc2ccccc2)c(C(=O)OOOc2ccccc2)c(C(=O)OOOc2ccccc2)c(C(=O)OOOc2ccccc2)c1C(=O)OOOc1ccccc1,1000,O–O,C42H25O23 and C6H5O
CC(C)(C=Cc1ccc2ccc3ccc(OB/C=C/C(F)(F)F)c4ccc1c2c34)C1CC1,3200,2 C–C,C24H19BF3O and C3H5
O=C(O)N=N[SiH]([SiH2]C=CC#CBr)SSNNOO[N+](=O)[O-],1000,N–H and O–O,C5H7BrN4O3S2Si2 and HNO3
[N-]=[N+]=NSSCC(=O)c1ccc2c(c1)C1(C(=O)CSSN=[N+]=[N-])c3ccccc3C2c2ccc(C(=O)CSSN=[N+]=[N-])cc21,2500,2 N=N and S–S,"C26H17N4O3S5, NS and 2 N2"
O=C(O)[SiH](O)C(=O)NPC1CCCCC1,2500,"C–O, 2 C–Si and N–H","C7H12NOP, SiH2O, H2O and CO"
c1ccc(C2CC(c3ccccc3)CC(c3ccccc3)C2)cc1,4000,3 C–C,3 C8H8
C1C2CC3CC1CC(OOC14CC(OOC56CC7CC(CC(C7)C5)C6)(C1)C4)(C2)C3,2500,4 C–C and 2 O–O,2 C10H15O and C5H6O2
O=CC1COC(N=NNNS)COC(O)CO1,2500,"C–C, C–H, C–N, C–O, N–N and N–S","C6H9O4, H2N2, CHO, N2 (nitrogen), HS and H"
SB1NBN(S)BN1S,4000,2 B–N,B2H4N2S and BH2NS2
[N-]=[N+]=N/N=N/PP1(P/N=N/N=[N+]=[N-])=NP(P/N=N/N=[N+]=[N-])(P/N=N/N=[N+]=[N-])=NP(P/N=N/N=[N+]=[N-])(P/N=N/N=[N+]=[N-])=N1,1800,"N=N, 5 N–N, 6 N–P and 2 P–P","P7H4N6, H2P2, 5 N3 and 6 N2 (nitrogen)"
O=C(C#CN([SiH2]C(F)(F)F)C1CC1)ONO,2500,N–O,C7H8F3N2O2Si and HO
COc1ccccc1PC=O,4000,C–O and C–P,"C6H5OP, CH3 and CHO"
O=C(NNC12CC(C3CC3)(C1)C2)OOOS,1000,O–O,C9H13N2O3 and HSO
CC(C)(C(=O)N=NS(=O)(=O)C(=O)[SiH2]C(=O)NC(=O)O)C(F)(F)F,1800,"C–C, C–N, C–S, C–Si and N–S","C4H6F3, C2H4NO3Si, SO2 (sulfur dioxide), 2 CO and N2"
N#Cc1ccc(C(F)(F)c2sc(C(=O)O)cc2[SiH3])cc1,4000,"C~S, C–F and C–H",C13H8FNO2SSi and HF (hydrogen fluoride)
COC#CC12CC(N/N=N/SS[SiH3])(C1)C2,2500,"2 C–C, N–N and N–S","C8H10NO, SiH3S2 and N2"
O=C(OPNO)c1cc(C(=O)OPNO)c(C(=O)OPNO)s1,3200,"N–H, 2 N–O and O–P",C7H8N3O8P3S and H2O (water)

| SMILES | first breaks at (K) | bonds broken | pieces |
| --- | --- | --- | --- |
| O=C(O)NC(=O)BSC1COC(SBC(=O)NC(=O)O)COC(SBC(=O)NC(=O)O)CO1 | 3200 | 3 B–C, 3 C–N, 2 C–O and 2 C–S | C6H11BO4S, CH3BNO2S, CH2NO2, CHNO, BHS and 3 CO |
| CC[SiH2][SiH2]C(C)(C)c1ccc(C23CC([SiH3])(C2)C3)cc1 | 4000 | 3 C–C | C13H21Si2 and C3H7Si |
| ClC=CC12CC(C=CCl)(C1)C2 | none up to 4000 | none | C9H10Cl2 |
| N[SiH]1O[SiH2]O[SiH](N)O1 | none up to 4000 | none | Si3H8N2O3 |

| SMILES | first breaks at (K) | bonds broken | pieces |
| --- | --- | --- | --- |
| NSSC1COC(SSN)COC(SSN)CO1 | 3200 | C–O, 2 C–S and N–S | C6H9O3S2, 2 H2NS2 and H2N |
| PS[SiH2]C[PH]1=N[PH2]=NP(C[SiH2]SP)(C[SiH2]SP)=N1 | 3200 | C–Si and Si–H | C3H16N3P5S2Si2 and PSiH5S |
| OC1COC(O)COC(O)CO1 | 4000 | C–C, 4 C–H, 5 C–O and O–H | C2H3O, C2H2O2, CH3O, H2O, CO (carbon monoxide) and 2 H |
| [SiH3]BC=CB1NBN(C=CB[SiH3])B(C=CB[SiH3])N1 | 3200 | 2 B–H, B–Si, C–H and 2 Si–H | C6H16B6N3Si2, H3Si and H2 (hydrogen) |